**Conformers (computed, gas phase, atoms numbered as in the SMILES, hydrogens last, ±0.4 kJ/mol)**

CO/C=N/C(=O)CC(=O)O

conformer: shape | energy above the lowest (kJ/mol)
1: C1-O2-C3-N4 -3°; C3-N4-C5-O6 -33°; N4-C5-C7-C8 -175°; C5-C7-C8-O9 172°; C7-C8-O10-H17 4°; hydrogen bond O10-H···O6 1.74 Å | 0.0
2: C1-O2-C3-N4 2°; C3-N4-C5-O6 45°; N4-C5-C7-C8 69°; C5-C7-C8-O9 13°; C7-C8-O10-H17 -178° | 1.5
3: C1-O2-C3-N4 2°; C3-N4-C5-O6 35°; N4-C5-C7-C8 47°; C5-C7-C8-O9 -128°; C7-C8-O10-H17 179° | 3.7
4: C1-O2-C3-N4 -2°; C3-N4-C5-O6 -21°; N4-C5-C7-C8 51°; C5-C7-C8-O9 143°; C7-C8-O10-H17 7°; hydrogen bond O10-H···N4 1.80 Å | 4.3

CO/C=N\C(=O)CC(=O)O

1: C1-O2-C3-N4 1°; C3-N4-C5-O6 59°; N4-C5-C7-C8 54°; C5-C7-C8-O9 26°; C7-C8-O10-H17 -177° | 0.0
2: C1-O2-C3-N4 1°; C3-N4-C5-O6 72°; N4-C5-C7-C8 155°; C5-C7-C8-O9 -152°; C7-C8-O10-H17 -8°; hydrogen bond O10-H···O6 1.75 Å | 0.7
3: C1-O2-C3-N4 -179°; C3-N4-C5-O6 95°; N4-C5-C7-C8 169°; C5-C7-C8-O9 -165°; C7-C8-O10-H17 -6°; hydrogen bond O10-H···O6 1.73 Å | 3.3
4: C1-O2-C3-N4 -177°; C3-N4-C5-O6 97°; N4-C5-C7-C8 167°; C5-C7-C8-O9 -162°; C7-C8-O10-H17 -7°; hydrogen bond O10-H···O6 1.74 Å | 3.4